Computed bonds broken and formed (gas phase, 298.15 K, bond dissociation enthalpies in kJ/mol, ±2 kJ/mol):

CCC(=O)OOC(C)=O + N → CC(=O)ON + CCC(=O)O
Broken: O-O in CCC(=O)OOC(C)=O 147.2, N-H in N 448.6
Formed: O-N in CC(=O)ON 238.4, O-H in CCC(=O)O 458.9
ΔH = 595.8 - 697.3 = -101.5 kJ/mol

CCCC(=O)OOC(C)=O + CCl → COOC(C)=O + CCCC(=O)Cl
Broken: O-C in CCCC(=O)OOC(C)=O 360.3, C-Cl in CCl 349.7
Formed: O-C in COOC(C)=O 309.3, C-Cl in CCCC(=O)Cl 354.5
ΔH = 710.0 - 663.8 = 46.2 kJ/mol

CC(=O)OOCC(F)(F)F + Br → FC(F)(F)CBr + CC(=O)OO
Broken: C-O in CC(=O)OOCC(F)(F)F 308.2, Br-H in Br 364.7
Formed: C-Br in FC(F)(F)CBr 288.2, O-H in CC(=O)OO 403.9
ΔH = 672.9 - 692.1 = -19.2 kJ/mol

CC(=O)OOCC(N)=O + ClCl → NC(=O)COOC(=O)CCl + Cl
Broken: C-H in CC(=O)OOCC(N)=O 414.6, Cl-Cl in ClCl 242.0
Formed: C-Cl in NC(=O)COOC(=O)CCl 315.2, H-Cl in Cl 431.1
ΔH = 656.6 - 746.3 = -89.7 kJ/mol